Calculated geometry (gas phase, Å, at the energy minimum)

31
C11H19N
H -2.83 -0.03 -1.65
H 1.18 -0.62 1.25
C -0.53 0.24 -2.84
H -1.90 2.24 3.16
H -2.46 -0.03 2.26
C -2.02 -0.57 -1.15
H -0.45 -0.73 -3.36
H 2.66 0.44 -1.85
H 3.11 -2.49 -0.92
C -1.43 0.20 2.53
C 1.32 -1.25 -1.34
C 0.40 -0.13 0.67
H 0.40 2.70 2.24
H -0.97 -0.68 2.99
H 2.84 -1.01 -2.95
C 0.12 1.68 2.52
H -1.05 1.36 4.44
C 2.53 -0.63 -1.99
H -1.36 0.79 -3.28
C -1.16 1.47 3.36
H 0.97 1.19 2.98
H 0.89 -2.08 -1.90
C 2.69 -1.50 -0.78
N -0.76 0.11 -1.41
H 0.39 0.79 -3.02
H -1.09 1.38 0.73
H -2.22 -0.60 -0.09
H 2.95 -1.02 0.14
C 0.32 -0.40 -0.64
H -2.02 -1.61 -1.53
C -0.50 0.78 1.42

Structure: CN(C)/C(=C\C1CCC1)C1CC1

14
C6H7Cl
C -1.23 1.30 0.50
C 0.14 0.67 0.53
H -2.06 0.65 0.26
C 1.19 -1.87 0.08
H -1.44 2.06 1.23
C -0.24 -1.85 -0.28
H 1.60 -2.42 0.92
H -1.04 -2.40 -0.73
H 0.85 1.05 1.25
Cl 2.43 -1.84 -1.23
H -0.41 1.17 -1.56
C 0.26 -0.74 0.21
C -0.26 1.62 -0.59
H 0.22 2.59 -0.59

Structure: Cl[C@@H]1C=C1C1CC1

22
C6H14N2
H 1.06 2.90 1.57
H -1.19 -0.61 0.74
H -1.32 0.36 2.77
H 1.89 1.67 0.60
H -0.31 1.85 3.21
H 0.59 2.62 -0.12
C -0.08 1.11 1.25
H -0.37 -2.62 -0.30
N -0.32 -1.82 -2.21
H -1.95 1.21 -0.63
H 0.33 -1.37 -2.85
H -1.35 0.03 -1.61
N -1.11 0.73 -0.92
H 1.24 -2.68 -1.02
H -0.59 -2.70 -2.64
C -0.60 1.11 2.48
H 1.33 -0.16 -0.88
C 0.70 -0.77 -0.22
H 1.30 -1.02 0.66
C 0.92 2.14 0.80
C -0.50 0.07 0.24
C 0.33 -2.06 -0.92

Structure: C=C(C)[C@@H](N)CCN